Bond dissociation enthalpies, computed (isolated molecules, 298.15 K, from a machine-learned potential, ±0.02 eV)

**O=C(O)CNS(=O)(=O)CC1CC1**

bond: radicals formed; bond dissociation enthalpy (eV)
- C-O: O=[C]CNS(=O)(=O)CC1CC1 + hydroxyl radical ([OH]); 4.775
- C-C: O=[C]O + [CH2]NS(=O)(=O)CC1CC1; 3.803
- C-N: [CH2]C(=O)O + [NH]S(=O)(=O)CC1CC1; 3.632
- N-S: [NH]CC(=O)O + O=[S](=O)CC1CC1; 3.203
- C-S: O=C(O)CN[S](=O)=O + [CH2]C1CC1; 3.145
- C-C: [CH2]S(=O)(=O)NCC(=O)O + [CH]1CC1; 4.399
- O-H: [O]C(=O)CNS(=O)(=O)CC1CC1 + hydrogen atom ([H]); 4.819
- C-H: O=C(O)[CH]NS(=O)(=O)CC1CC1 + hydrogen atom ([H]); 3.643
- N-H: O=C(O)C[N]S(=O)(=O)CC1CC1 + hydrogen atom ([H]); 4.458
- C-H: O=C(O)CNS(=O)(=O)[CH]C1CC1 + hydrogen atom ([H]); 4.264
- C-H: O=C(O)CNS(=O)(=O)C[C]1CC1 + hydrogen atom ([H]); 4.680
- C-H: O=C(O)CNS(=O)(=O)CC1[CH]C1 + hydrogen atom ([H]); 4.735

**O=C(O)CNS(=O)(=O)CCO**

- C-O: O=[C]CNS(=O)(=O)CCO + hydroxyl radical ([OH]); 4.785
- C-C: O=[C]O + [CH2]NS(=O)(=O)CCO; 3.811
- C-N: [CH2]C(=O)O + [NH]S(=O)(=O)CCO; 3.657
- N-S: [NH]CC(=O)O + O=[S](=O)CCO; 3.244
- C-S: O=C(O)CN[S](=O)=O + [CH2]CO; 3.334
- C-C: [CH2]S(=O)(=O)NCC(=O)O + [CH2]O; 3.941
- C-O: [CH2]CS(=O)(=O)NCC(=O)O + hydroxyl radical ([OH]); 4.116
- O-H: [O]C(=O)CNS(=O)(=O)CCO + hydrogen atom ([H]); 4.856
- C-H: O=C(O)[CH]NS(=O)(=O)CCO + hydrogen atom ([H]); 3.739
- N-H: O=C(O)C[N]S(=O)(=O)CCO + hydrogen atom ([H]); 4.630
- C-H: O=C(O)CNS(=O)(=O)[CH]CO + hydrogen atom ([H]); 4.326
- C-H: O=C(O)CNS(=O)(=O)C[CH]O + hydrogen atom ([H]); 4.150
- O-H: [O]CCS(=O)(=O)NCC(=O)O + hydrogen atom ([H]); 4.698

**O=C(O)CNS(=O)(=O)CCl**

- C-O: O=[C]CNS(=O)(=O)CCl + hydroxyl radical ([OH]); 4.808
- C-C: O=[C]O + [CH2]NS(=O)(=O)CCl; 3.778
- C-N: [CH2]C(=O)O + [NH]S(=O)(=O)CCl; 3.729
- N-S: [NH]CC(=O)O + O=[S](=O)CCl; 3.305
- C-S: O=C(O)CN[S](=O)=O + [CH2]Cl; 2.972
- C-Cl: [CH2]S(=O)(=O)NCC(=O)O + chlorine atom ([Cl]); 3.551
- O-H: [O]C(=O)CNS(=O)(=O)CCl + hydrogen atom ([H]); 4.863
- C-H: O=C(O)[CH]NS(=O)(=O)CCl + hydrogen atom ([H]); 3.741
- N-H: O=C(O)C[N]S(=O)(=O)CCl + hydrogen atom ([H]); 4.577
- C-H: O=C(O)CNS(=O)(=O)[CH]Cl + hydrogen atom ([H]); 4.229

**O=C(O)CNS(=O)(=O)CF**

- C-O: O=[C]CNS(=O)(=O)CF + hydroxyl radical ([OH]); 4.808
- C-C: O=[C]O + [CH2]NS(=O)(=O)CF; 3.805
- C-N: [CH2]C(=O)O + [NH]S(=O)(=O)CF; 3.802
- N-S: [NH]CC(=O)O + O=[S](=O)CF; 3.307
- C-S: O=C(O)CN[S](=O)=O + [CH2]F; 3.083
- C-F: [CH2]S(=O)(=O)NCC(=O)O + fluorine atom ([F]); 4.739
- O-H: [O]C(=O)CNS(=O)(=O)CF + hydrogen atom ([H]); 4.869
- C-H: O=C(O)[CH]NS(=O)(=O)CF + hydrogen atom ([H]); 3.776
- N-H: O=C(O)C[N]S(=O)(=O)CF + hydrogen atom ([H]); 4.654
- C-H: O=C(O)CNS(=O)(=O)[CH]F + hydrogen atom ([H]); 4.374